# Conformers (calculated, isolated molecules, atoms numbered as in the SMILES, hydrogens last, machine-learned potential, ±0.1 kcal/mol)

## CC(=O)NCCOc1cc(C(F)(F)F)nc2occ(P(C)C)c12

{"conformer": "1", "shape": "C1-C2-N4-C5 173°; C2-N4-C5-C6 -82°; N4-C5-C6-O7 -59°; C5-C6-O7-C8 159°; C6-O7-C8-C9 23°", "relative_energy_kcal_per_mol": 0.00}
{"conformer": "2", "shape": "C1-C2-N4-C5 -176°; C2-N4-C5-C6 75°; N4-C5-C6-O7 63°; C5-C6-O7-C8 -180°; C6-O7-C8-C9 -1°", "relative_energy_kcal_per_mol": 1.62}
{"conformer": "3", "shape": "C1-C2-N4-C5 178°; C2-N4-C5-C6 -77°; N4-C5-C6-O7 -64°; C5-C6-O7-C8 -179°; C6-O7-C8-C9 0°", "relative_energy_kcal_per_mol": 1.63}
{"conformer": "4", "shape": "C1-C2-N4-C5 178°; C2-N4-C5-C6 76°; N4-C5-C6-O7 -175°; C5-C6-O7-C8 80°; C6-O7-C8-C9 1°", "relative_energy_kcal_per_mol": 2.77}
{"conformer": "5", "shape": "C1-C2-N4-C5 -179°; C2-N4-C5-C6 -79°; N4-C5-C6-O7 180°; C5-C6-O7-C8 180°; C6-O7-C8-C9 0°", "relative_energy_kcal_per_mol": 3.95}

## CC(=O)NCCOc1cc(F)c([P@@](C)CCl)c(C(C)(C)CNO)c1

{"conformer": "1", "shape": "C1-C2-N4-C5 -10°; C2-N4-C5-C6 -83°; N4-C5-C6-O7 -72°; C5-C6-O7-C8 73°; C6-O7-C8-C9 66°; hydrogen bond O23-H···O3 1.78 Å", "relative_energy_kcal_per_mol": 0.00}
{"conformer": "2", "shape": "C1-C2-N4-C5 177°; C2-N4-C5-C6 78°; N4-C5-C6-O7 -175°; C5-C6-O7-C8 81°; C6-O7-C8-C9 -1°", "relative_energy_kcal_per_mol": 3.28}
{"conformer": "3", "shape": "C1-C2-N4-C5 -174°; C2-N4-C5-C6 76°; N4-C5-C6-O7 62°; C5-C6-O7-C8 78°; C6-O7-C8-C9 4°", "relative_energy_kcal_per_mol": 3.55}
{"conformer": "4", "shape": "C1-C2-N4-C5 -178°; C2-N4-C5-C6 -79°; N4-C5-C6-O7 179°; C5-C6-O7-C8 -177°; C6-O7-C8-C9 -2°", "relative_energy_kcal_per_mol": 4.45}
{"conformer": "5", "shape": "C1-C2-N4-C5 179°; C2-N4-C5-C6 78°; N4-C5-C6-O7 180°; C5-C6-O7-C8 -79°; C6-O7-C8-C9 178°", "relative_energy_kcal_per_mol": 4.94}

## CC(=O)NCCOc1ccc(S(N)(=O)=O)s1

{"conformer": "1", "shape": "C1-C2-N4-C5 -174°; C2-N4-C5-C6 77°; N4-C5-C6-O7 65°; C5-C6-O7-C8 -177°; C6-O7-C8-C9 0°", "relative_energy_kcal_per_mol": 0.00}
{"conformer": "2", "shape": "C1-C2-N4-C5 177°; C2-N4-C5-C6 -81°; N4-C5-C6-O7 -65°; C5-C6-O7-C8 178°; C6-O7-C8-C9 0°", "relative_energy_kcal_per_mol": 0.13}
{"conformer": "3", "shape": "C1-C2-N4-C5 -179°; C2-N4-C5-C6 -78°; N4-C5-C6-O7 175°; C5-C6-O7-C8 -80°; C6-O7-C8-C9 1°", "relative_energy_kcal_per_mol": 0.41}
{"conformer": "4", "shape": "C1-C2-N4-C5 175°; C2-N4-C5-C6 -80°; N4-C5-C6-O7 -65°; C5-C6-O7-C8 177°; C6-O7-C8-C9 179°", "relative_energy_kcal_per_mol": 0.75}
{"conformer": "5", "shape": "C1-C2-N4-C5 -175°; C2-N4-C5-C6 75°; N4-C5-C6-O7 60°; C5-C6-O7-C8 75°; C6-O7-C8-C9 -163°", "relative_energy_kcal_per_mol": 1.37}

## CC(=O)NCCOc1nnnc2nc(N(C)c3ccccc3)[nH]c12

{"conformer": "1", "shape": "C1-C2-N4-C5 -171°; C2-N4-C5-C6 98°; N4-C5-C6-O7 -62°; C5-C6-O7-C8 84°; C6-O7-C8-N9 30°", "relative_energy_kcal_per_mol": 0.00}
{"conformer": "2", "shape": "C1-C2-N4-C5 -173°; C2-N4-C5-C6 95°; N4-C5-C6-O7 -60°; C5-C6-O7-C8 98°; C6-O7-C8-N9 36°; hydrogen bond N23-H···O3 2.18 Å", "relative_energy_kcal_per_mol": 1.37}
{"conformer": "3", "shape": "C1-C2-N4-C5 -178°; C2-N4-C5-C6 169°; N4-C5-C6-O7 -71°; C5-C6-O7-C8 94°; C6-O7-C8-N9 -9°; hydrogen bond N4-H···N9 2.10 Å", "relative_energy_kcal_per_mol": 2.96}
{"conformer": "4", "shape": "C1-C2-N4-C5 -173°; C2-N4-C5-C6 97°; N4-C5-C6-O7 -61°; C5-C6-O7-C8 99°; C6-O7-C8-N9 38°; hydrogen bond N23-H···O3 2.12 Å", "relative_energy_kcal_per_mol": 3.31}
{"conformer": "5", "shape": "C1-C2-N4-C5 179°; C2-N4-C5-C6 69°; N4-C5-C6-O7 178°; C5-C6-O7-C8 94°; C6-O7-C8-N9 162°; hydrogen bond N23-H···O3 1.79 Å", "relative_energy_kcal_per_mol": 4.08}

## CC(=O)NCCc1conn1

{"conformer": "1", "shape": "C1-C2-N4-C5 -180°; C2-N4-C5-C6 113°; N4-C5-C6-C7 -66°; C5-C6-C7-C8 -12°", "relative_energy_kcal_per_mol": 0.00}
{"conformer": "2", "shape": "C1-C2-N4-C5 -176°; C2-N4-C5-C6 69°; N4-C5-C6-C7 56°; C5-C6-C7-C8 -120°", "relative_energy_kcal_per_mol": 0.20}
{"conformer": "3", "shape": "C1-C2-N4-C5 -171°; C2-N4-C5-C6 87°; N4-C5-C6-C7 71°; C5-C6-C7-C8 135°", "relative_energy_kcal_per_mol": 0.75}
{"conformer": "4", "shape": "C1-C2-N4-C5 -178°; C2-N4-C5-C6 74°; N4-C5-C6-C7 -179°; C5-C6-C7-C8 108°", "relative_energy_kcal_per_mol": 0.88}
{"conformer": "5", "shape": "C1-C2-N4-C5 178°; C2-N4-C5-C6 76°; N4-C5-C6-C7 179°; C5-C6-C7-C8 -119°", "relative_energy_kcal_per_mol": 2.48}

## CC(=O)NCCc1ncco1

{"conformer": "1", "shape": "C1-C2-N4-C5 175°; C2-N4-C5-C6 -87°; N4-C5-C6-C7 -63°; C5-C6-C7-N8 5°", "relative_energy_kcal_per_mol": 0.00}
{"conformer": "2", "shape": "C1-C2-N4-C5 -173°; C2-N4-C5-C6 84°; N4-C5-C6-C7 63°; C5-C6-C7-N8 -4°", "relative_energy_kcal_per_mol": 0.00}
{"conformer": "3", "shape": "C1-C2-N4-C5 -172°; C2-N4-C5-C6 83°; N4-C5-C6-C7 63°; C5-C6-C7-N8 -4°", "relative_energy_kcal_per_mol": 0.04}
{"conformer": "4", "shape": "C1-C2-N4-C5 176°; C2-N4-C5-C6 -88°; N4-C5-C6-C7 -62°; C5-C6-C7-N8 3°", "relative_energy_kcal_per_mol": 0.05}